**Computed geometry (gas phase, Å, at the energy minimum)**

CS(=O)(=O)[C@@H]1CC[C@H]2CC[C@H](N)C[C@@H]21, C10H19NO2S:

Rotational constants (GHz): 1.006, 0.470, 0.362

33
CS(=O)(=O)[C@@H]1CC[C@H]2CC[C@H](N)C[C@@H]21
C 1.779 0.094 -3.570
S 1.442 -0.514 -1.942
O 2.429 0.035 -1.052
O 1.295 -1.939 -2.046
C -0.147 0.197 -1.552
C -0.104 1.747 -1.600
C -0.665 2.219 -0.249
C -0.267 1.095 0.695
C -0.923 1.041 2.061
C -0.509 -0.239 2.786
C -0.805 -1.493 1.970
N -0.409 -2.666 2.745
C -0.157 -1.421 0.582
C -0.615 -0.150 -0.117
H 1.828 1.178 -3.564
H 1.014 -0.270 -4.250
H 2.747 -0.326 -3.834
H -0.815 -0.232 -2.299
H 0.931 2.082 -1.682
H -0.651 2.139 -2.455
H -0.273 3.193 0.039
H -1.755 2.292 -0.289
H 0.822 1.114 0.821
H -2.011 1.059 1.938
H -0.655 1.915 2.656
H -1.010 -0.322 3.751
H 0.568 -0.205 2.986
H -1.890 -1.555 1.834
H -0.595 -3.509 2.216
H 0.593 -2.645 2.899
H 0.931 -1.417 0.698
H -0.413 -2.311 0.006
H -1.710 -0.186 -0.180

CS(=O)(=O)[C@@H]1CC[C@@H]2CCCC[C@@H]2CN[C@@H]1F, C12H22FNO2S:

Rotational constants (GHz): 0.934, 0.241, 0.221

39
CS(=O)(=O)[C@@H]1CC[C@@H]2CCCC[C@@H]2CN[C@@H]1F
C 2.243 -0.527 3.607
S 2.640 -1.669 2.320
O 2.401 -2.997 2.810
O 3.939 -1.318 1.818
C 1.476 -1.369 0.979
C 1.531 0.087 0.511
C 1.407 0.277 -1.014
C 0.070 0.753 -1.586
C -0.378 2.086 -0.983
C -1.606 2.640 -1.700
C -2.740 1.622 -1.697
C -2.276 0.304 -2.309
C -1.065 -0.282 -1.574
C -1.468 -0.773 -0.178
N -0.788 -2.007 0.239
C 0.118 -1.964 1.317
F -0.404 -1.225 2.414
H 3.000 -0.698 4.369
H 2.318 0.487 3.226
H 1.249 -0.742 3.984
H 1.914 -2.016 0.213
H 2.507 0.473 0.803
H 0.791 0.674 1.054
H 1.697 -0.651 -1.514
H 2.149 1.021 -1.308
H 0.269 0.951 -2.646
H 0.447 2.800 -1.036
H -0.614 1.968 0.078
H -1.340 2.874 -2.735
H -1.927 3.573 -1.235
H -3.077 1.457 -0.669
H -3.599 2.008 -2.248
H -3.090 -0.425 -2.310
H -2.005 0.478 -3.354
H -0.726 -1.165 -2.122
H -2.538 -0.988 -0.188
H -1.333 -0.000 0.578
H -1.459 -2.742 0.395
H 0.267 -2.976 1.688

CS(=O)(=O)[C@@H]1CC[C@@H]2CCCC[C@H]2CN[C@H]1F, C12H22FNO2S:

Rotational constants (GHz): 0.825, 0.247, 0.221

39
CS(=O)(=O)[C@@H]1CC[C@@H]2CCCC[C@H]2CN[C@H]1F
C -0.773 -4.278 1.069
S 0.411 -3.186 1.794
O 0.228 -3.189 3.218
O 1.686 -3.543 1.237
C 0.033 -1.519 1.200
C 1.282 -0.677 1.486
C 1.269 0.770 0.984
C 0.807 0.977 -0.469
C 1.756 1.953 -1.172
C 1.376 2.214 -2.622
C -0.052 2.731 -2.718
C -1.012 1.765 -2.038
C -0.638 1.493 -0.579
C -1.702 0.573 0.016
N -1.550 0.314 1.448
C -1.231 -0.988 1.852
F -2.280 -1.899 1.514
H -0.780 -4.128 -0.007
H -0.398 -5.272 1.304
H -1.750 -4.108 1.502
H -0.119 -1.625 0.124
H 1.464 -0.683 2.564
H 2.119 -1.201 1.028
H 0.670 1.393 1.644
H 2.300 1.121 1.072
H 0.867 0.023 -1.011
H 1.750 2.899 -0.619
H 2.773 1.562 -1.110
H 2.072 2.924 -3.072
H 1.462 1.283 -3.191
H -0.340 2.877 -3.760
H -0.116 3.707 -2.229
H -2.034 2.148 -2.087
H -1.008 0.814 -2.583
H -0.679 2.442 -0.029
H -1.724 -0.369 -0.538
H -2.677 1.033 -0.151
H -2.312 0.683 1.992
H -1.152 -1.036 2.936

CS(=O)(=O)[C@@H]1CC[C@H]2CCCC[C@@H]2CN[C@@H]1F, C12H22FNO2S:

Rotational constants (GHz): 0.973, 0.240, 0.225

39
CS(=O)(=O)[C@@H]1CC[C@H]2CCCC[C@@H]2CN[C@@H]1F
C 1.123 4.188 -0.458
S -0.547 3.832 -0.007
O -0.773 4.339 1.316
O -1.395 4.261 -1.084
C -0.650 2.035 0.091
C 0.346 1.518 1.133
C 0.140 0.092 1.650
C 0.411 -1.024 0.629
C 1.278 -2.130 1.231
C 1.608 -3.210 0.208
C 0.340 -3.795 -0.401
C -0.544 -2.697 -0.982
C -0.874 -1.635 0.062
C -1.843 -0.592 -0.485
N -1.304 0.264 -1.524
C -0.577 1.440 -1.319
F 0.813 1.252 -1.603
H 1.785 3.891 0.349
H 1.154 5.265 -0.600
H 1.364 3.667 -1.380
H -1.675 1.936 0.461
H 1.351 1.588 0.715
H 0.292 2.202 1.980
H -0.861 -0.010 2.079
H 0.832 -0.027 2.488
H 0.968 -0.597 -0.210
H 0.748 -2.576 2.080
H 2.197 -1.693 1.628
H 2.218 -2.770 -0.587
H 2.206 -3.997 0.669
H 0.590 -4.526 -1.171
H -0.217 -4.329 0.375
H -0.033 -2.215 -1.820
H -1.469 -3.127 -1.375
H -1.397 -2.125 0.895
H -2.241 0.006 0.339
H -2.698 -1.111 -0.918
H -1.778 0.226 -2.405
H -0.887 2.184 -2.049

CS(=O)(=O)[C@@H]1CC[C@H]2CCCCC[C@H]2N1, C11H21NO2S:

Rotational constants (GHz): 1.259, 0.292, 0.264

36
CS(=O)(=O)[C@@H]1CC[C@H]2CCCCC[C@H]2N1
C -2.065 1.105 3.574
S -0.326 1.331 3.373
O 0.334 0.272 4.087
O -0.003 2.699 3.657
C -0.013 1.045 1.635
C -0.792 1.981 0.729
C -0.449 1.641 -0.715
C -0.690 0.165 -1.033
C -0.308 -0.107 -2.492
C 0.004 -1.557 -2.869
C 1.463 -1.941 -2.616
C 1.884 -2.062 -1.154
C 1.540 -0.864 -0.269
C 0.025 -0.744 -0.029
N -0.344 -0.331 1.335
H -2.231 1.121 4.649
H -2.340 0.143 3.153
H -2.597 1.922 3.096
H 1.063 1.280 1.572
H -1.861 1.829 0.894
H -0.547 3.015 0.965
H -1.034 2.258 -1.400
H 0.602 1.882 -0.900
H -1.759 -0.033 -0.907
H -1.120 0.270 -3.116
H 0.567 0.500 -2.747
H -0.670 -2.245 -2.352
H -0.193 -1.684 -3.935
H 2.094 -1.194 -3.107
H 1.674 -2.892 -3.110
H 1.417 -2.950 -0.718
H 2.961 -2.234 -1.120
H 1.951 0.053 -0.699
H 2.031 -0.998 0.698
H -0.393 -1.748 -0.133
H 0.126 -0.930 2.005

CS(=O)(=O)[C@@H]1CC[C@@H]2CCCN[C@H]21, C9H17NO2S:

Rotational constants (GHz): 1.349, 0.511, 0.418

30
CS(=O)(=O)[C@@H]1CC[C@@H]2CCCN[C@H]21
C 2.493 1.295 2.706
S 0.900 0.657 2.288
O 0.760 -0.631 2.912
O -0.070 1.680 2.560
C 0.984 0.392 0.535
C 1.051 1.696 -0.298
C -0.096 1.582 -1.327
C -0.355 0.084 -1.402
C -1.640 -0.431 -2.018
C -1.719 -1.942 -1.784
C -1.544 -2.294 -0.311
N -0.279 -1.761 0.201
C -0.283 -0.321 0.063
H 2.474 1.467 3.779
H 3.249 0.556 2.454
H 2.655 2.230 2.176
H 1.841 -0.264 0.371
H 2.016 1.763 -0.796
H 0.936 2.577 0.332
H 0.166 2.024 -2.287
H -0.986 2.091 -0.955
H 0.493 -0.400 -1.902
H -2.492 0.064 -1.540
H -1.690 -0.204 -3.084
H -2.674 -2.334 -2.136
H -0.929 -2.435 -2.356
H -2.403 -1.898 0.252
H -1.537 -3.376 -0.184
H -0.171 -2.005 1.179
H -1.149 0.141 0.572